**Conformers, calculated (gas phase, atoms numbered as in the SMILES, hydrogens last, ±0.4 kJ/mol)**

**N#Cc1ccc(C(=O)CCC(=O)C(F)(F)F)cc1**

conformer: shape | energy above the lowest (kJ/mol)
1: C5-C6-C7-O8 -2°; C6-C7-C9-C10 -176°; C7-C9-C10-C11 68°; C9-C10-C11-O12 15°; C10-C11-C13-F14 -176° | 0.0
2: C5-C6-C7-O8 -180°; C6-C7-C9-C10 179°; C7-C9-C10-C11 -180°; C9-C10-C11-O12 0°; C10-C11-C13-F14 -180° | 3.4

**N#Cc1ccc(C(=O)CCC(=O)C2CC2)cc1**

1: C5-C6-C7-O8 175°; C6-C7-C9-C10 -169°; C7-C9-C10-C11 70°; C9-C10-C11-O12 7°; C10-C11-C13-C14 -150° | 0.0
2: C5-C6-C7-O8 -177°; C6-C7-C9-C10 173°; C7-C9-C10-C11 -70°; C9-C10-C11-O12 -11°; C10-C11-C13-C14 -144° | 0.0
3: C5-C6-C7-O8 151°; C6-C7-C9-C10 140°; C7-C9-C10-C11 -68°; C9-C10-C11-O12 -1°; C10-C11-C13-C14 -146° | 1.3
4: C5-C6-C7-O8 179°; C6-C7-C9-C10 179°; C7-C9-C10-C11 180°; C9-C10-C11-O12 -1°; C10-C11-C13-C14 -147° | 2.3

**N#Cc1ccc(C(=O)CCC(=O)C=O)cc1**

1: C5-C6-C7-O8 2°; C6-C7-C9-C10 176°; C7-C9-C10-C11 -65°; C9-C10-C11-O12 -19°; C10-C11-C13-O14 4° | 0.0
2: C5-C6-C7-O8 0°; C6-C7-C9-C10 -180°; C7-C9-C10-C11 179°; C9-C10-C11-O12 0°; C10-C11-C13-O14 0° | 4.9
3: C5-C6-C7-O8 172°; C6-C7-C9-C10 -168°; C7-C9-C10-C11 -47°; C9-C10-C11-O12 148°; C10-C11-C13-O14 -20° | 5.9

**N#Cc1ccc(C(=O)CCC(=O)O)cc1**

1: C5-C6-C7-O8 176°; C6-C7-C9-C10 -174°; C7-C9-C10-C11 68°; C9-C10-C11-O12 14°; C10-C11-O13-H22 -179° | 0.0
2: C5-C6-C7-O8 -180°; C6-C7-C9-C10 -180°; C7-C9-C10-C11 179°; C9-C10-C11-O12 -1°; C10-C11-O13-H22 180° | 2.6
3: C5-C6-C7-O8 150°; C6-C7-C9-C10 141°; C7-C9-C10-C11 -68°; C9-C10-C11-O12 -1°; C10-C11-O13-H22 -179° | 3.3
4: C5-C6-C7-O8 180°; C6-C7-C9-C10 -178°; C7-C9-C10-C11 61°; C9-C10-C11-O12 -155°; C10-C11-O13-H22 179° | 6.7